**Calculated effects of one substituent (isolated molecules, 298.15 K, from a machine-learned potential, ±2 kJ/mol)**

**Bond dissociation enthalpy**

substituent: molecule; product; bond dissociation enthalpy (kJ/mol)
- chloro: COc1cccc(Cl)c1; [CH3] + [O]c1cccc(Cl)c1; 276.9
- ethyl: CCc1cccc(OC)c1; CCc1cccc([O])c1 + [CH3]; 270.4
- nitro: COc1cccc([N+](=O)[O-])c1; [CH3] + [O]c1cccc([N+](=O)[O-])c1; 286.3
- methyl: COc1cccc(C)c1; [CH3] + Cc1cccc([O])c1; 269.7
- formyl: COc1cccc(C=O)c1; [CH3] + [O]c1cccc(C=O)c1; 280.8
- fluoro: COc1cccc(F)c1; [CH3] + [O]c1cccc(F)c1; 276.0
- bromo: COc1cccc(Br)c1; [CH3] + [O]c1cccc(Br)c1; 277.0
- amino: COc1cccc(N)c1; [CH3] + Nc1cccc([O])c1; 269.3

substituent: molecule; product; bond dissociation enthalpy (kJ/mol)
- dimethylphosphino: CCCC(=S)OCP(C)C; CC[CH]C(=S)OCP(C)C + [H]; 371.1
- H: CCCC(=S)OC; CC[CH]C(=S)OC + [H]; 367.3
- methylsulfonyl: CCCC(=S)OCS(C)(=O)=O; CC[CH]C(=S)OCS(C)(=O)=O + [H]; 364.0
- 4-(trifluoromethyl)phenyl: CCCC(=S)OCc1ccc(C(F)(F)F)cc1; CC[CH]C(=S)OCc1ccc(C(F)(F)F)cc1 + [H]; 367.0
- ethynyl: C#CCOC(=S)CCC; C#CCOC(=S)[CH]CC + [H]; 366.4
- benzyl: CCCC(=S)OCCc1ccccc1; CC[CH]C(=S)OCCc1ccccc1 + [H]; 367.4
- 4-nitrophenyl: CCCC(=S)OCc1ccc([N+](=O)[O-])cc1; CC[CH]C(=S)OCc1ccc([N+](=O)[O-])cc1 + [H]; 368.4
- carboxy: CCCC(=S)OCC(=O)O; CC[CH]C(=S)OCC(=O)O + [H]; 365.9

**Deprotonation enthalpy**

substituent: molecule; product; deprotonation enthalpy (kJ/mol)
- H: CS(=O)(=O)CNC(=O)c1ccccc1; CS(=O)(=O)C[N-]C(=O)c1ccccc1; 1408.1
- hydroxy: CS(=O)(=O)CNC(=O)c1cccc(O)c1; CS(=O)(=O)C[N-]C(=O)c1cccc(O)c1; 1403.4
- mercapto: CS(=O)(=O)CNC(=O)c1cccc(S)c1; CS(=O)(=O)C[N-]C(=O)c1cccc(S)c1; 1396.6
- methoxy: COc1cccc(C(=O)NCS(C)(=O)=O)c1; COc1cccc(C(=O)[N-]CS(C)(=O)=O)c1; 1406.6
- nitro: CS(=O)(=O)CNC(=O)c1cccc([N+](=O)[O-])c1; CS(=O)(=O)C[N-]C(=O)c1cccc([N+](=O)[O-])c1; 1371.2
- ethynyl: C#Cc1cccc(C(=O)NCS(C)(=O)=O)c1; C#Cc1cccc(C(=O)[N-]CS(C)(=O)=O)c1; 1396.5
- methoxycarbonyl: COC(=O)c1cccc(C(=O)NCS(C)(=O)=O)c1; COC(=O)c1cccc(C(=O)[N-]CS(C)(=O)=O)c1; 1394.7
- acetoxy: CC(=O)Oc1cccc(C(=O)NCS(C)(=O)=O)c1; CC(=O)Oc1cccc(C(=O)[N-]CS(C)(=O)=O)c1; 1398.5